Calculated tautomeric equilibria (isolated molecules, 298.15 K, ±0.6 kcal/mol)

tautomer A: tautomer B, ΔH (A to B) (kcal/mol), ΔG (A to B) (kcal/mol)
NCc1c[nH]c(=O)nc1N: N=c1nc(O)[nH]cc1CN, 16.4, 15.9
NCc1c[nH]c(=O)nc1N: N=c1[nH]c(O)ncc1CN, 14.3, 14.1
NCc1c[nH]c(=O)nc1N: NCc1cnc(=O)[nH]c1N, 6.4, 6.4
NCc1c[nH]c(=O)nc1N: N=c1[nH]c(=O)[nH]cc1CN, 3.3, 2.8
Nc1nc(=O)[nH]cc1-c1ccc(C(F)(F)F)cc1: Nc1nc(O)ncc1-c1ccc(C(F)(F)F)cc1, -1.3, -1.0
Nc1nc(=O)[nH]cc1-c1ccc(C(F)(F)F)cc1: Nc1[nH]c(=O)ncc1-c1ccc(C(F)(F)F)cc1, 6.7, 6.7
Nc1nc(=O)[nH]cc1-c1ccc(C(F)(F)F)cc1: N=c1[nH]c(O)ncc1-c1ccc(C(F)(F)F)cc1, 11.3, 11.6
Nc1nc(=O)[nH]cc1-c1ccc(C(F)(F)F)cc1: N=c1[nH]c(=O)[nH]cc1-c1ccc(C(F)(F)F)cc1, 1.0, 1.0